Molecules in contact (calculated, gas phase, best geometry found, against the relaxed molecules far apart, machine-learned potential, ±0.4 kJ/mol)

| pair | energy gained on contact (kJ/mol) | closest contact |
| --- | --- | --- |
| C[SiH2]S with dimethylamine, CNC | 25.1 | H···N 2.08 Å |
| O[C@@H]1CN1 with fluorobenzene, Fc1ccccc1 | 19.3 | H···F 2.04 Å |
| C=CCBr with methanethiol, CS | 18.4 | H···H 2.63 Å |

19
C[SiH2]S and CNC, energy gained on contact 25.1 kJ/mol
C -1.5341 0.0392 2.2916
Si -1.5229 1.3758 0.9965
S -2.2315 0.7004 -0.8860
H -0.9035 -0.7949 1.9841
H -1.1599 0.4195 3.2431
H -2.5449 -0.3384 2.4417
H -0.1450 1.8987 0.8599
H -2.4118 2.4863 1.3878
H -1.1598 -0.1137 -1.0753
C 1.4546 -1.1810 -0.0840
N 0.7471 -0.8959 -1.3238
C 1.3321 0.2344 -2.0326
H 1.0234 -2.0584 0.3935
H 1.3411 -0.3345 0.5933
H 2.5281 -1.3512 -0.2304
H 0.7719 -1.7137 -1.9179
H 0.8287 0.3689 -2.9875
H 2.4080 0.1199 -2.2097
H 1.1785 1.1387 -1.4442

21
O[C@@H]1CN1 and Fc1ccccc1, energy gained on contact 19.3 kJ/mol
O 1.3952 2.9455 -0.3697
C 1.6601 2.3424 -1.5794
C 0.7447 1.3932 -2.2353
N 1.9960 0.9299 -1.5769
H 0.9883 2.2972 0.2142
H 2.2455 3.0032 -2.2023
H 0.6890 1.3773 -3.3147
H -0.1546 1.0912 -1.7158
H 2.7133 0.7234 -2.2599
F -0.0770 1.1549 1.5257
C -0.5490 -0.1070 1.3894
C -1.6481 -0.4764 2.1408
C -2.1357 -1.7705 1.9928
C -1.5257 -2.6541 1.1086
C -0.4196 -2.2462 0.3705
C 0.0875 -0.9571 0.5057
H -2.1018 0.2328 2.8164
H -2.9936 -2.0849 2.5691
H -1.9117 -3.6565 0.9954
H 0.0550 -2.9316 -0.3169
H 0.9422 -0.6065 -0.0577

15
C=CCBr and CS, energy gained on contact 18.4 kJ/mol
C -1.8413 0.3321 0.4021
C -1.3712 1.1231 -0.5623
C -0.0465 1.7843 -0.4735
Br 1.1332 1.1450 -1.9073
H -2.8189 -0.1210 0.3259
H -1.2539 0.1246 1.2872
H -1.9554 1.3144 -1.4538
H 0.4648 1.5487 0.4541
H -0.0969 2.8572 -0.6274
C 1.0090 -2.0690 0.3076
S 1.8351 -0.9255 1.4424
H 0.3385 -1.5355 -0.3594
H 0.4319 -2.7506 0.9271
H 1.7358 -2.6384 -0.2629
H 2.4359 -0.1892 0.5002